**Calculated bonds broken and formed (isolated molecules, 298.15 K, bond dissociation enthalpies in kJ/mol, machine-learned potential, ±3 kJ/mol)**

CCOCONC1(C#N)CCCCS1 + methane (C) → CCOCONC1(C)CCCCS1 + hydrogen cyanide (C#N); broken C-C in CCOCONC1(C#N)CCCCS1 451.7, C-H in methane (C) 438.0; formed C-C in CCOCONC1(C)CCCCS1 325.8, C-H in hydrogen cyanide (C#N) 528.3; ΔH 889.7 - 854.1 = 35.6 kJ/mol